Enthalpies of isomers (calculated, isolated molecules, 298.15 K, ±0.2 kcal/mol)

**C12H22N2O2**

{"isomer": "C[C@@H]1CC[C@@H]2C[C@@H](O)NCC[C@@H]2[C@@H]1/C=N/O", "delta_h_relative_to_the_lowest_isomer_listed_kcal_per_mol": 6.9}
{"isomer": "C[C@@H]1CC[C@@H]2C[C@H](O)NCC[C@H]2[C@@H]1/C=N\\O", "delta_h_relative_to_the_lowest_isomer_listed_kcal_per_mol": 1.3}
{"isomer": "C[C@@H]1CC[C@@H]2C[C@@H](O)NCC[C@@H]2[C@H]1/C=N\\O", "delta_h_relative_to_the_lowest_isomer_listed_kcal_per_mol": 0.8}
{"isomer": "C[C@@H]1CC[C@@H]2C[C@H](O)NCC[C@@H]2[C@H]1/C=N/O", "delta_h_relative_to_the_lowest_isomer_listed_kcal_per_mol": 0.0}

**C9H13N**

{"isomer": "C=C(C)[C@@H]1CC[C@@H]1CC#N", "delta_h_relative_to_the_lowest_isomer_listed_kcal_per_mol": 0.9}
{"isomer": "C=C(C)[C@@H]1CC[C@H]1CC#N", "delta_h_relative_to_the_lowest_isomer_listed_kcal_per_mol": 0.0}

**C9H11FOS**

{"isomer": "C[S@@](=O)C[C@H](F)c1ccccc1", "delta_h_relative_to_the_lowest_isomer_listed_kcal_per_mol": 0.1}
{"isomer": "C[S@@](=O)C[C@@H](F)c1ccccc1", "delta_h_relative_to_the_lowest_isomer_listed_kcal_per_mol": 0.0}